Computed proton affinities (gas phase, 298.15 K, ±0.5 kcal/mol)

C#CCNC(=O)CO:

ion formed        atom  proton affinity (kcal/mol)
C#CCNC(=[OH+])CO  O     212.4

C=Cc1cccc(C(=O)OCN(C)C)c1:

ion formed                     atom  proton affinity (kcal/mol)
C=Cc1cccc(C(=O)OC[NH+](C)C)c1  N     228.4

Nc1ccnc(Cl)n1:

ion formed          atom  proton affinity (kcal/mol)
Nc1cc[nH+]c(Cl)n1   N     222.3
Nc1ccnc(Cl)[nH+]1   N     213.2
[NH3+]c1ccnc(Cl)n1  N     193.1

C=CC=C(B(O)O)C(=O)C(=O)O:

ion formed                    atom  proton affinity (kcal/mol)
C=CC=C(B(O)O)C(=[OH+])C(=O)O  O     203.2
C=CC=C(B(O)O)C(=O)C(O)=[OH+]  O     199.0

C=CCOC(C)C=C:

ion formed        atom  proton affinity (kcal/mol)
C=CC[OH+]C(C)C=C  O     201.5